## Calculated geometry (gas phase, Å, at the energy minimum)

30
C12H14N2O2
C 2.785 1.700 1.138
H -0.693 -1.773 -2.737
H -0.267 -0.524 1.957
H 0.881 0.690 3.750
H 2.845 2.093 3.257
N -2.653 -1.642 -2.065
C -5.045 -1.736 -1.635
H -2.854 -0.774 -2.527
N 4.333 3.505 1.636
C 1.230 0.786 2.731
C -3.655 -2.269 -1.392
H -5.477 -1.446 -0.680
O 4.574 2.343 -0.287
C 2.331 1.591 2.450
H -1.186 -1.500 0.291
O -3.446 -3.216 -0.654
C 3.965 2.534 0.749
H 0.858 -0.368 -1.691
H -5.653 -2.539 -2.045
H 3.673 3.848 2.307
C -1.265 -2.007 -1.841
H -1.251 -3.086 -1.690
H -5.066 -0.887 -2.316
C -0.680 -1.314 -0.650
C 0.585 0.098 1.716
C 2.140 0.995 0.125
C 1.033 0.192 0.392
H 5.041 4.141 1.314
H 2.525 1.082 -0.882
C 0.391 -0.517 -0.722

Structure: CC(=O)NC/C=C/c1cccc(C(N)=O)c1